Bond dissociation enthalpy by substituent, calculated (isolated molecules, 298.15 K, ±0.03 eV)

substituent	molecule	product	bond dissociation enthalpy (eV)
tert-butyl	Cc1ccc2ccc(C(C)(C)C)nc2c1	Cc1ccc2[c]cc(C(C)(C)C)nc2c1 + [H]	4.855
methyl	Cc1ccc2ccc(C)nc2c1	Cc1ccc2[c]cc(C)nc2c1 + [H]	4.861
aminomethyl	Cc1ccc2ccc(CN)nc2c1	Cc1ccc2[c]cc(CN)nc2c1 + [H]	4.862
cyclopropyl	Cc1ccc2ccc(C3CC3)nc2c1	Cc1ccc2[c]cc(C3CC3)nc2c1 + [H]	4.864
amino	Cc1ccc2ccc(N)nc2c1	Cc1ccc2[c]cc(N)nc2c1 + [H]	4.876
hydroxymethyl	Cc1ccc2ccc(CO)nc2c1	Cc1ccc2[c]cc(CO)nc2c1 + [H]	4.880
acetamido	CC(=O)Nc1ccc2ccc(C)cc2n1	CC(=O)Nc1c[c]c2ccc(C)cc2n1 + [H]	4.887
methoxy	COc1ccc2ccc(C)cc2n1	COc1c[c]c2ccc(C)cc2n1 + [H]	4.889
chloro	Cc1ccc2ccc(Cl)nc2c1	Cc1ccc2[c]cc(Cl)nc2c1 + [H]	4.893
carboxy	Cc1ccc2ccc(C(=O)O)nc2c1	Cc1ccc2[c]cc(C(=O)O)nc2c1 + [H]	4.898
trifluoromethyl	Cc1ccc2ccc(C(F)(F)F)nc2c1	Cc1ccc2[c]cc(C(F)(F)F)nc2c1 + [H]	4.899
fluoro	Cc1ccc2ccc(F)nc2c1	Cc1ccc2[c]cc(F)nc2c1 + [H]	4.910

substituent	molecule	product	bond dissociation enthalpy (eV)
formyl	CC(=O)C(O)C=O	CC(=O)[C](O)C=O + [H]	3.269
4-fluorophenyl	CC(=O)C(O)c1ccc(F)cc1	CC(=O)[C](O)c1ccc(F)cc1 + [H]	3.275
acetamido	CC(=O)NC(O)C(C)=O	CC(=O)N[C](O)C(C)=O + [H]	3.280
4-pyridyl	CC(=O)C(O)c1ccncc1	CC(=O)[C](O)c1ccncc1 + [H]	3.287
cyclopropyl	CC(=O)C(O)C1CC1	CC(=O)[C](O)C1CC1 + [H]	3.337
methoxycarbonyl	COC(=O)C(O)C(C)=O	COC(=O)[C](O)C(C)=O + [H]	3.352
cyclobutyl	CC(=O)C(O)C1CCC1	CC(=O)[C](O)C1CCC1 + [H]	3.415
carboxymethyl	CC(=O)C(O)CC(=O)O	CC(=O)[C](O)CC(=O)O + [H]	3.520
cyanomethyl	CC(=O)C(O)CC#N	CC(=O)[C](O)CC#N + [H]	3.555
phenoxy	CC(=O)C(O)Oc1ccccc1	CC(=O)[C](O)Oc1ccccc1 + [H]	3.561
hydroxymethyl	CC(=O)C(O)CO	CC(=O)[C](O)CO + [H]	3.601
difluoromethyl	CC(=O)C(O)C(F)F	CC(=O)[C](O)C(F)F + [H]	3.627

substituent	molecule	product	bond dissociation enthalpy (eV)
H	CC(=S)OCc1ccc(C#N)cc1	CC(=S)O[CH]c1ccc(C#N)cc1 + [H]	3.688
dihydroxyboryl	N#Cc1ccc(COC(=S)CB(O)O)cc1	N#Cc1ccc([CH]OC(=S)CB(O)O)cc1 + [H]	3.701
isopropyl	CC(C)CC(=S)OCc1ccc(C#N)cc1	CC(C)CC(=S)O[CH]c1ccc(C#N)cc1 + [H]	3.705
bromo	N#Cc1ccc(COC(=S)CBr)cc1	N#Cc1ccc([CH]OC(=S)CBr)cc1 + [H]	3.720
difluoromethyl	N#Cc1ccc(COC(=S)CC(F)F)cc1	N#Cc1ccc([CH]OC(=S)CC(F)F)cc1 + [H]	3.737
methoxycarbonyl	COC(=O)CC(=S)OCc1ccc(C#N)cc1	COC(=O)CC(=S)O[CH]c1ccc(C#N)cc1 + [H]	3.742
methylsulfinyl	CS(=O)CC(=S)OCc1ccc(C#N)cc1	CS(=O)CC(=S)O[CH]c1ccc(C#N)cc1 + [H]	3.754